Distorted molecules: computed positions (bohr) and forces (hartree/bohr, ±0.00018); atoms in the order of the SMILES, hydrogens last

**COc1nccc(Oc2ccccc2)n1**

Energy above the relaxed shape: 0.1970 hartree

25
positions, forces
C 4.485 4.791 4.239 0.0710 0.1585 0.0213
O 2.875 3.318 3.290 -0.1132 -0.1465 -0.0700
C 2.322 3.018 0.776 -0.0001 0.0204 0.0324
N 3.198 4.704 -0.786 0.0783 0.0422 0.1828
C 2.885 4.486 -2.999 -0.0153 0.0616 -0.2144
C 1.172 2.906 -4.105 0.0038 0.0089 -0.0680
C 0.303 1.325 -2.381 -0.0388 -0.0644 0.0166
O -1.125 -0.625 -2.907 0.0267 0.0687 -0.1601
C -2.176 -2.390 -1.808 -0.0649 -0.0937 0.1215
C -4.387 -1.846 -0.421 -0.0227 -0.0850 0.0568
C -5.467 -4.080 1.519 0.0033 0.1291 -0.0731
C -4.176 -6.218 1.560 0.0159 0.0228 -0.0167
C -2.002 -6.660 0.288 0.0691 0.0375 -0.0898
C -0.931 -4.803 -1.507 -0.0601 -0.0098 0.0475
N 0.792 1.263 -0.030 0.0299 0.0083 0.0994
H 4.641 4.624 6.335 -0.0043 -0.0026 -0.0191
H 3.649 6.846 3.680 0.0300 -0.0278 0.0258
H 6.389 4.833 3.354 -0.0075 -0.0082 0.0057
H 3.723 6.016 -4.339 -0.0071 -0.0268 0.0232
H 0.695 2.877 -6.160 0.0067 -0.0018 0.0258
H -5.369 -0.041 -0.370 0.0070 -0.0035 -0.0043
H -7.147 -3.480 2.598 0.0133 -0.0131 -0.0060
H -4.642 -7.574 2.725 -0.0326 -0.0698 0.0622
H -0.994 -8.450 0.323 -0.0056 0.0026 0.0072
H 0.733 -5.105 -2.561 0.0173 -0.0074 -0.0067

Bond to hydrogen, length, relaxed length, force on H away from its neighbour:
C1–H16 2.108 2.048 -0.0191
C1–H17 2.288 2.053 -0.0422
C1–H18 2.100 2.054 -0.0094
C5–H19 2.200 2.044 -0.0355
C6–H20 2.110 2.036 -0.0266
C10–H21 2.055 2.042 -0.0065
C11–H22 2.085 2.040 -0.0176
C12–H23 1.847 2.041 0.0987
C13–H24 2.055 2.041 -0.0049
C14–H25 1.993 2.041 0.0191

**CC(=O)CC/C([SiH3])=N\O**

Energy above the relaxed shape: 0.0306 hartree

20
positions, forces
C 1.627 -1.016 -5.278 -0.0244 0.0468 0.0327
C 0.162 -0.158 -2.928 -0.0281 0.0770 -0.0056
O -0.514 2.167 -2.678 0.0263 -0.0819 -0.0079
C -0.598 -2.104 -1.020 -0.0051 -0.0115 -0.0176
C -2.009 -1.061 1.253 -0.0219 0.0305 -0.0380
C -0.457 0.706 2.685 0.0652 0.0028 0.0574
Si -0.553 4.263 2.618 0.0236 -0.0102 -0.0200
N 1.382 -0.103 4.272 -0.0477 0.0364 -0.0389
O 1.497 -2.684 4.229 0.0342 -0.0344 0.0382
H 0.770 -2.587 -6.074 -0.0167 -0.0307 -0.0166
H 1.580 0.613 -6.531 0.0103 -0.0053 -0.0021
H 3.395 -1.543 -4.541 0.0303 -0.0038 -0.0012
H 1.106 -3.127 -0.403 -0.0063 0.0005 -0.0022
H -1.815 -3.475 -2.123 0.0126 0.0102 0.0137
H -2.505 -2.624 2.332 -0.0126 -0.0258 0.0248
H -3.750 0.033 0.674 0.0167 -0.0178 0.0008
H 1.444 5.425 0.982 -0.0036 -0.0058 0.0060
H -0.310 5.260 5.104 0.0025 0.0053 0.0202
H -2.904 4.969 1.603 -0.0266 0.0077 -0.0093
H 2.732 -3.096 5.642 -0.0287 0.0099 -0.0344

Bond to hydrogen, length, relaxed length, force on H away from its neighbour:
C1–H10 1.959 2.059 0.0387
C1–H11 2.056 2.051 -0.0032
C1–H12 1.987 2.063 0.0275
C4–H13 2.081 2.063 -0.0061
C4–H14 2.139 2.065 -0.0208
C5–H15 1.963 2.058 0.0374
C5–H16 2.136 2.056 -0.0229
Si7–H17 2.831 2.780 -0.0084
Si7–H18 2.689 2.787 0.0209
Si7–H19 2.656 2.785 0.0291
O9–H20 1.921 1.814 -0.0459

**O=C1N[C@@H](c2cccs2)[C@@H]1c1ccc(Cl)cc1**

Energy above the relaxed shape: 0.1567 hartree

27
positions, forces
O -2.718 4.594 4.203 -0.0077 -0.0569 -0.1321
C -2.722 3.167 1.981 -0.0363 0.0423 0.2146
N -4.256 1.174 1.478 -0.0994 0.0363 0.0433
C -2.788 -0.287 0.017 0.1044 -0.0211 -0.0493
C -3.261 -0.515 -2.807 -0.0068 0.0249 0.0936
C -2.756 -2.499 -4.152 0.0360 -0.1086 -0.0575
C -3.750 -2.247 -6.713 0.0567 -0.0662 0.0298
C -4.771 -0.042 -6.974 -0.0544 0.0668 -0.0810
S -4.840 1.748 -4.379 -0.0102 0.0248 0.0094
C -0.707 2.040 0.702 0.0749 -0.0583 -0.0551
C 1.771 1.060 1.828 0.0187 -0.0201 -0.0386
C 3.739 -0.294 0.271 -0.0589 0.0529 0.0238
C 5.904 -1.165 1.351 -0.0335 0.0396 0.0289
C 6.365 -0.686 3.906 -0.0001 -0.0320 0.0213
Cl 9.182 -2.097 5.126 -0.0151 0.0138 -0.0031
C 4.473 0.188 5.494 0.0124 -0.0030 -0.0149
C 2.246 1.102 4.320 -0.0276 0.0116 0.0942
H -5.999 0.722 2.168 0.0055 0.0104 -0.0031
H -1.923 -2.130 0.766 -0.0206 0.0253 -0.0050
H -1.571 -4.415 -3.713 -0.0337 0.0552 0.0011
H -3.256 -3.716 -8.046 -0.0106 0.0067 -0.0071
H -5.596 0.796 -8.770 0.0117 -0.0138 0.0272
H -0.454 3.057 -0.976 0.0178 0.0115 -0.0327
H 3.409 -0.075 -1.706 0.0049 -0.0124 -0.0135
H 7.362 -1.701 0.264 0.0477 -0.0276 -0.0384
H 4.685 0.111 7.549 -0.0010 0.0050 -0.0107
H 0.787 1.767 5.885 0.0254 -0.0070 -0.0451

Bond to hydrogen, length, relaxed length, force on H away from its neighbour:
N3–H18 1.928 1.903 -0.0085
C4–H19 2.169 2.060 -0.0314
C6–H20 2.295 2.042 -0.0633
C7–H21 2.044 2.039 -0.0027
C8–H22 2.147 2.035 -0.0326
C10–H23 1.978 2.061 0.0359
C12–H24 2.016 2.046 0.0111
C13–H25 1.896 2.040 0.0665
C16–H26 2.067 2.041 -0.0109
C17–H27 2.241 2.042 -0.0501

**CC(C)(C)COC(=O)OCCCl**

Energy above the relaxed shape: 0.1906 hartree

27
positions, forces
C -4.426 0.005 2.130 -0.0454 0.1166 0.1139
C -3.675 -1.880 0.475 0.0945 -0.0008 -0.0924
C -2.674 -4.195 1.628 -0.0128 -0.0692 0.0616
C -5.535 -2.243 -1.525 -0.0800 -0.0460 -0.0671
C -1.328 -0.832 -1.044 -0.0964 0.0283 -0.0977
O 0.502 -0.020 0.415 0.0486 0.0042 -0.0027
C 2.546 0.690 -0.945 0.0290 0.0564 0.0264
O 2.986 1.510 -3.097 -0.0320 -0.0444 0.0557
O 4.119 0.917 1.095 0.0811 0.0451 -0.0484
C 6.578 2.191 0.152 0.0776 -0.0051 0.0531
C 6.818 5.180 -0.380 -0.1233 -0.0579 -0.0352
Cl 9.618 6.299 -1.309 0.0320 0.0025 -0.0100
H -2.927 0.612 3.778 -0.0325 -0.0192 -0.0437
H -4.971 1.986 1.137 0.0137 -0.0485 0.0193
H -6.231 -0.540 3.294 0.0305 0.0078 -0.0216
H -2.157 -5.855 0.280 -0.0097 0.0349 0.0200
H -4.445 -4.951 2.898 0.0472 0.0091 -0.0235
H -0.929 -3.828 3.002 -0.0408 -0.0065 -0.0304
H -5.133 -3.654 -3.193 0.0090 0.0216 0.0360
H -6.362 -0.593 -2.715 0.0209 -0.0164 0.0341
H -7.219 -3.224 -0.628 0.0111 0.0139 -0.0099
H -2.023 1.078 -2.378 0.0109 -0.0530 0.0332
H -0.690 -2.222 -2.496 -0.0045 0.0049 0.0126
H 8.425 1.805 1.712 -0.0651 0.0047 -0.0348
H 7.330 1.265 -1.495 -0.0104 -0.0094 -0.0079
H 5.098 5.445 -1.922 0.0504 0.0032 0.0324
H 6.127 6.017 1.262 -0.0035 0.0229 0.0269

Bond to hydrogen, length, relaxed length, force on H away from its neighbour:
C1–H13 2.309 2.058 -0.0573
C1–H14 2.282 2.061 -0.0538
C1–H15 2.216 2.061 -0.0381
C3–H16 2.200 2.061 -0.0409
C3–H17 2.307 2.061 -0.0522
C3–H18 2.251 2.058 -0.0512
C4–H19 2.221 2.061 -0.0391
C4–H20 2.196 2.061 -0.0387
C4–H21 2.145 2.060 -0.0192
C5–H22 2.431 2.061 -0.0630
C5–H23 2.109 2.061 -0.0133
C10–H24 2.448 2.052 -0.0720
C10–H25 2.034 2.056 0.0068
C11–H26 2.325 2.049 -0.0584
C11–H27 1.968 2.053 0.0334

**CC(=O)Nc1cc(OC(F)(F)F)[nH]n1**

Energy above the relaxed shape: 0.1268 hartree

20
positions, forces
C -4.489 3.528 4.455 -0.0235 0.0218 -0.0081
C -2.917 1.799 2.909 -0.0100 -0.0640 -0.0140
O -3.250 -0.602 2.806 0.0115 0.0834 0.0080
N -1.115 3.002 1.466 -0.0178 -0.0311 0.0094
C 0.360 1.574 -0.179 0.0669 0.0400 -0.0473
C 0.678 -1.088 -0.747 -0.0198 0.0037 0.0210
C 2.639 -1.260 -2.560 -0.0905 0.0758 0.0853
O 3.417 -3.180 -3.715 0.0881 0.0825 -0.0976
C 3.155 -5.413 -3.196 -0.1404 -0.0587 0.0251
F 4.458 -6.769 -4.558 0.0585 -0.0592 -0.0365
F 0.541 -5.961 -3.889 0.0254 -0.0087 0.0112
F 3.250 -5.824 -0.816 0.0159 -0.0271 0.0411
N 3.303 1.042 -3.101 -0.0637 0.0512 0.0778
N 2.107 3.220 -1.575 -0.0324 -0.1319 0.0023
H -3.823 5.466 4.722 0.0011 -0.0009 -0.0159
H -6.531 3.502 4.005 0.0133 0.0026 -0.0143
H -4.645 2.965 6.310 0.0073 -0.0268 0.0445
H -1.137 4.927 1.376 0.0065 -0.0139 -0.0037
H -0.458 -2.710 0.045 0.0186 0.0286 -0.0116
H 4.443 1.842 -4.107 0.0850 0.0329 -0.0769

Bond to hydrogen, length, relaxed length, force on H away from its neighbour:
C1–H15 2.067 2.056 -0.0025
C1–H16 2.091 2.056 -0.0099
C1–H17 1.945 2.052 0.0496
N4–H18 1.927 1.900 -0.0138
C6–H19 2.133 2.024 -0.0360
N13–H20 1.718 1.894 0.1168

**CC(=O)OC1=C[C@@H]1P(C)C**

Energy above the relaxed shape: 0.0254 hartree

21
positions, forces
C 5.125 -2.287 5.493 0.0273 -0.0416 -0.0310
C 2.536 -2.763 4.487 0.1183 0.1359 -0.0427
O 1.271 -4.375 4.895 -0.1178 -0.1358 0.0333
O 2.017 -0.780 2.747 -0.0122 -0.0010 0.0004
C -0.286 -0.878 1.666 -0.0204 -0.0370 0.0091
C -2.491 -1.997 1.264 0.0431 0.0140 0.0159
C -1.833 0.409 -0.168 -0.0219 0.0361 -0.0100
P -1.148 0.298 -3.550 0.0165 0.0013 -0.0024
C -4.223 1.101 -4.801 -0.0269 0.0143 -0.0068
C 0.391 3.428 -3.868 -0.0167 0.0063 0.0096
H 6.569 -2.211 3.910 -0.0211 0.0039 0.0169
H 5.683 -3.884 6.676 -0.0038 0.0043 0.0006
H 5.171 -0.624 6.513 0.0031 0.0361 0.0199
H -3.792 -3.495 1.625 -0.0038 -0.0009 -0.0012
H -2.758 2.231 0.464 0.0063 -0.0145 -0.0081
H -5.048 2.848 -3.850 0.0074 -0.0227 -0.0107
H -4.132 1.482 -6.867 0.0031 -0.0007 0.0134
H -5.528 -0.537 -4.620 0.0071 0.0122 0.0034
H -0.842 4.922 -3.032 0.0101 -0.0095 -0.0020
H 2.245 3.453 -2.985 -0.0002 -0.0005 0.0016
H 0.597 3.900 -5.837 0.0026 -0.0003 -0.0091

Bond to hydrogen, length, relaxed length, force on H away from its neighbour:
C1–H11 2.144 2.055 -0.0266
C1–H12 2.064 2.047 -0.0040
C1–H13 1.951 2.055 0.0412
C6–H14 2.017 2.023 0.0029
C7–H15 2.139 2.069 -0.0175
C9–H16 2.153 2.062 -0.0260
C9–H17 2.103 2.059 -0.0132
C9–H18 2.102 2.058 -0.0136
C10–H19 2.110 2.063 -0.0134
C10–H20 2.054 2.059 0.0005
C10–H21 2.035 2.060 0.0090